## Proton affinities of CCC1CC(Cc2ccccc2)CCC1N (computed, isolated molecules, 298.15 K, from a machine-learned potential, ±0.6 kcal/mol)

ion formed	atom	proton affinity (kcal/mol)
CCC1CC(Cc2ccccc2)CCC1[NH3+]	N	226.5